Calculated bond strengths (gas phase, 298.15 K, machine-learned potential, ±3 kJ/mol)

COc1cccc(C(=O)OCNC(C)=O)c1:

bond: radicals formed | bond dissociation enthalpy (kJ/mol)
C-O: methyl radical ([CH3]) + CC(=O)NCOC(=O)c1cccc([O])c1 | 280.5
C-O: methoxy radical (C[O]) + CC(=O)NCOC(=O)c1c[c]ccc1 | 428.8
C-C: COc1c[c]ccc1 + CC(=O)NCO[C]=O | 454.9
C-O: COc1cccc([C]=O)c1 + CC(=O)NC[O] | 424.5
C-O: COc1cccc(C([O])=O)c1 + [CH2]NC(C)=O | 363.2
C-N: [CH2]OC(=O)c1cccc(OC)c1 + CC([NH])=O | 414.1
C-N: COc1cccc(C(=O)OC[NH])c1 + acetyl radical (C[C]=O) | 413.4
C-C: COc1cccc(C(=O)OCN[C]=O)c1 + methyl radical ([CH3]) | 373.2
C-H: [CH2]Oc1cccc(C(=O)OCNC(C)=O)c1 + hydrogen atom ([H]) | 410.6
C-H: COc1[c]ccc(C(=O)OCNC(C)=O)c1 + hydrogen atom ([H]) | 474.0
C-H: COc1c[c]cc(C(=O)OCNC(C)=O)c1 + hydrogen atom ([H]) | 472.8
C-H: COc1cc[c]c(C(=O)OCNC(C)=O)c1 + hydrogen atom ([H]) | 481.0
C-H: COc1cccc(C(=O)O[CH]NC(C)=O)c1 + hydrogen atom ([H]) | 411.2
N-H: COc1cccc(C(=O)OC[N]C(C)=O)c1 + hydrogen atom ([H]) | 463.3
C-H: [CH2]C(=O)NCOC(=O)c1cccc(OC)c1 + hydrogen atom ([H]) | 411.6
C-H: COc1[c]c(C(=O)OCNC(C)=O)ccc1 + hydrogen atom ([H]) | 476.4

COc1cccc(C(=O)OCOC(C)=O)c1:

C-O: methyl radical ([CH3]) + CC(=O)OCOC(=O)c1cccc([O])c1 | 280.4
C-O: methoxy radical (C[O]) + CC(=O)OCOC(=O)c1c[c]ccc1 | 428.8
C-C: COc1c[c]ccc1 + CC(=O)OCO[C]=O | 453.0
C-O: COc1cccc([C]=O)c1 + CC(=O)OC[O] | 405.3
C-O: COc1cccc(C([O])=O)c1 + [CH2]OC(C)=O | 376.9
C-O: [CH2]OC(=O)c1cccc(OC)c1 + CC([O])=O | 374.4
C-O: COc1cccc(C(=O)OC[O])c1 + acetyl radical (C[C]=O) | 404.4
C-C: COc1cccc(C(=O)OCO[C]=O)c1 + methyl radical ([CH3]) | 398.7
C-H: [CH2]Oc1cccc(C(=O)OCOC(C)=O)c1 + hydrogen atom ([H]) | 410.8
C-H: COc1[c]ccc(C(=O)OCOC(C)=O)c1 + hydrogen atom ([H]) | 474.1
C-H: COc1c[c]cc(C(=O)OCOC(C)=O)c1 + hydrogen atom ([H]) | 472.6
C-H: COc1cc[c]c(C(=O)OCOC(C)=O)c1 + hydrogen atom ([H]) | 484.1
C-H: COc1cccc(C(=O)O[CH]OC(C)=O)c1 + hydrogen atom ([H]) | 422.0
C-H: [CH2]C(=O)OCOC(=O)c1cccc(OC)c1 + hydrogen atom ([H]) | 415.1
C-H: COc1[c]c(C(=O)OCOC(C)=O)ccc1 + hydrogen atom ([H]) | 476.4

COc1cccc(C(=O)OCS(C)(=O)=O)c1:

C-O: methyl radical ([CH3]) + CS(=O)(=O)COC(=O)c1cccc([O])c1 | 284.3
C-O: methoxy radical (C[O]) + CS(=O)(=O)COC(=O)c1c[c]ccc1 | 430.3
C-C: COc1c[c]ccc1 + CS(=O)(=O)CO[C]=O | 459.5
C-O: COc1cccc([C]=O)c1 + CS(=O)(=O)C[O] | 420.0
C-O: COc1cccc(C([O])=O)c1 + [CH2]S(C)(=O)=O | 367.8
C-S: [CH2]OC(=O)c1cccc(OC)c1 + C[S](=O)=O | 280.8
C-S: COc1cccc(C(=O)OC[S](=O)=O)c1 + methyl radical ([CH3]) | 301.0
C-H: [CH2]Oc1cccc(C(=O)OCS(C)(=O)=O)c1 + hydrogen atom ([H]) | 411.3
C-H: COc1[c]ccc(C(=O)OCS(C)(=O)=O)c1 + hydrogen atom ([H]) | 474.6
C-H: COc1c[c]cc(C(=O)OCS(C)(=O)=O)c1 + hydrogen atom ([H]) | 473.6
C-H: COc1cc[c]c(C(=O)OCS(C)(=O)=O)c1 + hydrogen atom ([H]) | 481.9
C-H: COc1cccc(C(=O)O[CH]S(C)(=O)=O)c1 + hydrogen atom ([H]) | 416.3
C-H: [CH2]S(=O)(=O)COC(=O)c1cccc(OC)c1 + hydrogen atom ([H]) | 437.3
C-H: COc1[c]c(C(=O)OCS(C)(=O)=O)ccc1 + hydrogen atom ([H]) | 477.0

COc1cccc(C(=O)OC[N+](=O)[O-])c1:

C-O: methyl radical ([CH3]) + [O]c1cccc(C(=O)OC[N+](=O)[O-])c1 | 282.9
C-O: methoxy radical (C[O]) + O=C(OC[N+](=O)[O-])c1c[c]ccc1 | 430.3
C-C: COc1c[c]ccc1 + O=[C]OC[N+](=O)[O-] | 466.5
C-O: COc1cccc([C]=O)c1 + [O]C[N+](=O)[O-] | 415.3
C-O: COc1cccc(C([O])=O)c1 + [CH2][N+](=O)[O-] | 365.8
C-H: [CH2]Oc1cccc(C(=O)OC[N+](=O)[O-])c1 + hydrogen atom ([H]) | 411.5
C-H: COc1[c]ccc(C(=O)OC[N+](=O)[O-])c1 + hydrogen atom ([H]) | 474.7
C-H: COc1c[c]cc(C(=O)OC[N+](=O)[O-])c1 + hydrogen atom ([H]) | 473.6
C-H: COc1cc[c]c(C(=O)OC[N+](=O)[O-])c1 + hydrogen atom ([H]) | 480.1
C-H: COc1cccc(C(=O)O[CH][N+](=O)[O-])c1 + hydrogen atom ([H]) | 404.9
C-H: COc1[c]c(C(=O)OC[N+](=O)[O-])ccc1 + hydrogen atom ([H]) | 477.2
C-N: [CH2]OC(=O)c1cccc(OC)c1 + O=[N+][O-] | 244.7

COc1cccc(C(=O)OCc2ccccc2)c1:

C-O: methyl radical ([CH3]) + [O]c1cccc(C(=O)OCc2ccccc2)c1 | 277.9
C-O: methoxy radical (C[O]) + O=C(OCc1ccccc1)c1c[c]ccc1 | 428.4
C-C: COc1c[c]ccc1 + O=[C]OCc1ccccc1 | 450.2
C-O: COc1cccc([C]=O)c1 + [O]Cc1ccccc1 | 419.6
C-O: COc1cccc(C([O])=O)c1 + benzyl radical ([CH2]c1ccccc1) | 320.1
C-C: [CH2]OC(=O)c1cccc(OC)c1 + phenyl radical ([c]1ccccc1) | 425.0
C-H: [CH2]Oc1cccc(C(=O)OCc2ccccc2)c1 + hydrogen atom ([H]) | 410.4
C-H: COc1[c]ccc(C(=O)OCc2ccccc2)c1 + hydrogen atom ([H]) | 473.8
C-H: COc1c[c]cc(C(=O)OCc2ccccc2)c1 + hydrogen atom ([H]) | 472.1
C-H: COc1cc[c]c(C(=O)OCc2ccccc2)c1 + hydrogen atom ([H]) | 479.5
C-H: COc1cccc(C(=O)O[CH]c2ccccc2)c1 + hydrogen atom ([H]) | 359.4
C-H: COc1cccc(C(=O)OCc2[c]cccc2)c1 + hydrogen atom ([H]) | 471.7
C-H: COc1cccc(C(=O)OCc2c[c]ccc2)c1 + hydrogen atom ([H]) | 471.5
C-H: COc1cccc(C(=O)OCc2cc[c]cc2)c1 + hydrogen atom ([H]) | 471.7
C-H: COc1[c]c(C(=O)OCc2ccccc2)ccc1 + hydrogen atom ([H]) | 476.2

CS(=O)(=O)COC(=O)c1cccc(Br)c1:

C-S: methyl radical ([CH3]) + O=C(OC[S](=O)=O)c1cccc(Br)c1 | 301.6
C-S: C[S](=O)=O + [CH2]OC(=O)c1cccc(Br)c1 | 279.5
C-O: [CH2]S(C)(=O)=O + [O]C(=O)c1cccc(Br)c1 | 368.8
C-O: CS(=O)(=O)C[O] + O=[C]c1cccc(Br)c1 | 419.9
C-C: CS(=O)(=O)CO[C]=O + Brc1c[c]ccc1 | 454.7
C-Br: CS(=O)(=O)COC(=O)c1c[c]ccc1 + bromine atom ([Br]) | 341.8
C-H: [CH2]S(=O)(=O)COC(=O)c1cccc(Br)c1 + hydrogen atom ([H]) | 437.0
C-H: CS(=O)(=O)[CH]OC(=O)c1cccc(Br)c1 + hydrogen atom ([H]) | 414.7
C-H: CS(=O)(=O)COC(=O)c1[c]ccc(Br)c1 + hydrogen atom ([H]) | 480.5
C-H: CS(=O)(=O)COC(=O)c1c[c]cc(Br)c1 + hydrogen atom ([H]) | 474.6
C-H: CS(=O)(=O)COC(=O)c1cc[c]c(Br)c1 + hydrogen atom ([H]) | 478.3
C-H: CS(=O)(=O)COC(=O)c1[c]c(Br)ccc1 + hydrogen atom ([H]) | 483.6

CS(=O)(=O)COC(=O)c1cccc(C#N)c1:

C-S: methyl radical ([CH3]) + N#Cc1cccc(C(=O)OC[S](=O)=O)c1 | 301.5
C-S: C[S](=O)=O + [CH2]OC(=O)c1cccc(C#N)c1 | 277.7
C-O: [CH2]S(C)(=O)=O + N#Cc1cccc(C([O])=O)c1 | 369.5
C-O: CS(=O)(=O)C[O] + N#Cc1cccc([C]=O)c1 | 420.1
C-C: CS(=O)(=O)CO[C]=O + N#Cc1c[c]ccc1 | 453.4
C-C: CS(=O)(=O)COC(=O)c1c[c]ccc1 + [C]#N | 553.8
C-H: [CH2]S(=O)(=O)COC(=O)c1cccc(C#N)c1 + hydrogen atom ([H]) | 436.6
C-H: CS(=O)(=O)[CH]OC(=O)c1cccc(C#N)c1 + hydrogen atom ([H]) | 420.6
C-H: CS(=O)(=O)COC(=O)c1[c]ccc(C#N)c1 + hydrogen atom ([H]) | 479.8
C-H: CS(=O)(=O)COC(=O)c1c[c]cc(C#N)c1 + hydrogen atom ([H]) | 476.9
C-H: CS(=O)(=O)COC(=O)c1cc[c]c(C#N)c1 + hydrogen atom ([H]) | 480.6
C-H: CS(=O)(=O)COC(=O)c1[c]c(C#N)ccc1 + hydrogen atom ([H]) | 483.6

CS(=O)(=O)COC(=O)c1cccc(C(=O)O)c1:

C-S: methyl radical ([CH3]) + O=C(O)c1cccc(C(=O)OC[S](=O)=O)c1 | 301.0
C-S: C[S](=O)=O + [CH2]OC(=O)c1cccc(C(=O)O)c1 | 279.1
C-O: [CH2]S(C)(=O)=O + [O]C(=O)c1cccc(C(=O)O)c1 | 368.2
C-O: CS(=O)(=O)C[O] + O=[C]c1cccc(C(=O)O)c1 | 419.8
C-C: CS(=O)(=O)CO[C]=O + O=C(O)c1c[c]ccc1 | 456.0
C-C: CS(=O)(=O)COC(=O)c1c[c]ccc1 + O=[C]O | 445.5
C-O: CS(=O)(=O)COC(=O)c1cccc([C]=O)c1 + hydroxyl radical ([OH]) | 460.9
C-H: [CH2]S(=O)(=O)COC(=O)c1cccc(C(=O)O)c1 + hydrogen atom ([H]) | 436.7
C-H: CS(=O)(=O)[CH]OC(=O)c1cccc(C(=O)O)c1 + hydrogen atom ([H]) | 414.2
C-H: CS(=O)(=O)COC(=O)c1[c]ccc(C(=O)O)c1 + hydrogen atom ([H]) | 478.5
C-H: CS(=O)(=O)COC(=O)c1c[c]cc(C(=O)O)c1 + hydrogen atom ([H]) | 475.5
C-H: CS(=O)(=O)COC(=O)c1cc[c]c(C(=O)O)c1 + hydrogen atom ([H]) | 478.5
O-H: CS(=O)(=O)COC(=O)c1cccc(C([O])=O)c1 + hydrogen atom ([H]) | 461.4
C-H: CS(=O)(=O)COC(=O)c1[c]c(C(=O)O)ccc1 + hydrogen atom ([H]) | 481.2